Electron affinities of radicals (calculated, isolated molecules, 298.15 K, ±0.6 kcal/mol)

{"radical": "COC(=O)[C]1CC(c2ccccc2)CCC1=O", "anion": "COC(=O)[C-]1CC(c2ccccc2)CCC1=O", "electron_affinity_kcal_per_mol": 59.7}
{"radical": "COC(=O)C1CC(c2ccccc2)C[CH]C1=O", "anion": "COC(=O)C1CC(c2ccccc2)C[CH-]C1=O", "electron_affinity_kcal_per_mol": 46.8}
{"radical": "COC(=O)[C]1CCC(=O)C(Br)C1", "anion": "COC(=O)[C-]1CCC(=O)C(Br)C1", "electron_affinity_kcal_per_mol": 47.0}
{"radical": "COC(=O)C1C[CH]C(=O)C(Br)C1", "anion": "COC(=O)C1C[CH-]C(=O)C(Br)C1", "electron_affinity_kcal_per_mol": 51.1}
{"radical": "COC(=O)C1CCC(=O)[C](Br)C1", "anion": "COC(=O)C1CCC(=O)[C-](Br)C1", "electron_affinity_kcal_per_mol": 49.8}
{"radical": "COC(=O)[C]1CCC(=O)C(C#N)C1", "anion": "COC(=O)[C-]1CCC(=O)C(C#N)C1", "electron_affinity_kcal_per_mol": 53.5}
{"radical": "COC(=O)C1C[CH]C(=O)C(C#N)C1", "anion": "COC(=O)C1C[CH-]C(=O)C(C#N)C1", "electron_affinity_kcal_per_mol": 54.2}
{"radical": "COC(=O)C1CCC(=O)[C](C#N)C1", "anion": "COC(=O)C1CCC(=O)[C-](C#N)C1", "electron_affinity_kcal_per_mol": 64.3}